Reaction energies, computed (gas phase, 298.15 K, from a machine-learned potential, ±0.03 eV):

reaction	reaction enthalpy (eV)	ΔG (eV)
O=C1CCC([N+](=O)[O-])CC1O + NO ⇌ O=[N+]([O-])C1CCC(=NO)C(O)C1 + O	-0.459	-0.394
O=C1CCC([N+](=O)[O-])CC1O + O ⇌ O=[N+]([O-])C1CCC(O)(O)C(O)C1	-0.434	0.102
O=C1CCC([N+](=O)[O-])CC1O ⇌ O=C1CCC([N+](=O)[O-])CC1=O + [H][H]	1.096	0.709
O=C1CCC([N+](=O)[O-])CC1O + C#N ⇌ N#CC1(O)CCC([N+](=O)[O-])CC1O	-0.603	-0.089
O=C1CCC([N+](=O)[O-])CC1O ⇌ O=C1C=CC([N+](=O)[O-])CC1 + O	0.441	-0.064
O=C1CCC([N+](=O)[O-])CC1O + CO ⇌ COC1(O)CCC([N+](=O)[O-])CC1O	-0.586	0.013
O=C1CCC([N+](=O)[O-])CC1O + 3 [H][H] ⇌ NC1CCC(=O)C(O)C1 + 2 O	-4.570	-4.412
O=C1CCC([N+](=O)[O-])CC1O + ClCl ⇌ O=C1CC(Cl)C([N+](=O)[O-])CC1O + Cl	-1.220	-1.195
O=C1CCC([N+](=O)[O-])CC1S + ClCl ⇌ O=C1C(S)CC([N+](=O)[O-])CC1Cl + Cl	-1.119	-1.088
O=C1CCC([N+](=O)[O-])CC1S + 3 [H][H] ⇌ NC1CCC(=O)C(S)C1 + 2 O	-4.553	-4.414
O=C1CCC([N+](=O)[O-])CC1S + C#N ⇌ N#CC1(O)CCC([N+](=O)[O-])CC1S	-0.663	-0.145
O=C1CCC([N+](=O)[O-])CC1S + [H][H] ⇌ O=[N+]([O-])C1CCC(O)C(S)C1	-0.833	-0.444
O=C1CCC([N+](=O)[O-])CC1S + CO ⇌ COC1(O)CCC([N+](=O)[O-])CC1S	-0.648	-0.055
O=C1CCC([N+](=O)[O-])CC1S + ClCl ⇌ O=C1CC(Cl)C([N+](=O)[O-])CC1S + Cl	-1.213	-1.199
O=C1CCC([N+](=O)[O-])CC1S + NO ⇌ O=[N+]([O-])C1CCC(=NO)C(S)C1 + O	-0.518	-0.458
O=C1CCC([N+](=O)[O-])CC1S + O ⇌ O=[N+]([O-])C1CCC(O)(O)C(S)C1	-0.476	0.046